Bond lengths and angles of C[Si](C)(C)CC(=O)C(=O)CS(C)(=O)=O, computed (gas phase, atoms numbered as in the SMILES, hydrogens last):

bond: length (Å)
C1-Si2: 1.859
Si2-C3: 1.866
Si2-C4: 1.864
Si2-C5: 1.910
C5-C6: 1.477
C6=O7: 1.214
C6-C8: 1.540
C8=O9: 1.209
C8-C10: 1.511
C10-S11: 1.785
S11-C12: 1.764
S11=O13: 1.429
S11=O14: 1.436
C1-H15: 1.091
C1-H16: 1.091
C1-H17: 1.091
C3-H18: 1.091
C3-H19: 1.091
C3-H20: 1.091
C4-H21: 1.091
C4-H22: 1.091
C4-H23: 1.090
C5-H24: 1.090
C5-H25: 1.090
C10-H26: 1.088
C10-H27: 1.087
C12-H28: 1.087
C12-H29: 1.086
C12-H30: 1.088

angle: value (degrees)
C1-Si2-C3: 111.6
C1-Si2-C4: 111.0
C1-Si2-C5: 108.5
C3-Si2-C4: 110.3
C3-Si2-C5: 105.4
C4-Si2-C5: 110.0
Si2-C5-C6: 113.2
C5-C6-O7: 125.5
C5-C6-C8: 116.7
O7-C6-C8: 117.8
C6-C8-O9: 121.5
C6-C8-C10: 116.1
O9-C8-C10: 122.4
C8-C10-S11: 109.3